Conformers (computed, isolated molecules, atoms numbered as in the SMILES, hydrogens last, ±0.4 kJ/mol):

NCCOC(=O)/C=C\c1ccco1:

| conformer | shape | relative energy (kJ/mol) |
| --- | --- | --- |
| 1 | H14-N1-C2-C3 -56°; N1-C2-C3-O4 62°; C2-C3-O4-C5 -174°; C3-O4-C5-O6 -1°; O4-C5-C7-C8 -175° | 0.0 |
| 2 | H14-N1-C2-C3 62°; N1-C2-C3-O4 -62°; C2-C3-O4-C5 -85°; C3-O4-C5-O6 -1°; O4-C5-C7-C8 -176° | 0.8 |
| 3 | H14-N1-C2-C3 -177°; N1-C2-C3-O4 -58°; C2-C3-O4-C5 96°; C3-O4-C5-O6 5°; O4-C5-C7-C8 -175° | 4.4 |
| 4 | H14-N1-C2-C3 -51°; N1-C2-C3-O4 61°; C2-C3-O4-C5 84°; C3-O4-C5-O6 3°; O4-C5-C7-C8 81° | 9.0 |

NCOC(=O)/C=C\CO:

| conformer | shape | relative energy (kJ/mol) |
| --- | --- | --- |
| 1 | H10-N1-C2-O3 65°; N1-C2-O3-C4 -73°; C2-O3-C4-O5 1°; O3-C4-C6-C7 180°; C6-C7-C8-O9 180° | 0.0 |
| 2 | H10-N1-C2-O3 61°; N1-C2-O3-C4 176°; C2-O3-C4-O5 0°; O3-C4-C6-C7 -170°; C6-C7-C8-O9 -65°; hydrogen bond O9-H···O5 1.94 Å | 1.6 |
| 3 | H10-N1-C2-O3 60°; N1-C2-O3-C4 179°; C2-O3-C4-O5 0°; O3-C4-C6-C7 180°; C6-C7-C8-O9 179° | 6.4 |
| 4 | H10-N1-C2-O3 60°; N1-C2-O3-C4 176°; C2-O3-C4-O5 -2°; O3-C4-C6-C7 -26°; C6-C7-C8-O9 81° | 12.4 |

Nc1ccc(/C=C/C(=O)OCC(=O)O)cc1:

| conformer | shape | relative energy (kJ/mol) |
| --- | --- | --- |
| 1 | H17-N1-C2-C3 -25°; C4-C5-C6-C7 -176°; C6-C7-C8-O9 3°; C7-C8-O10-C11 178°; C8-O10-C11-C12 -74° | 0.0 |
| 2 | H17-N1-C2-C3 25°; C4-C5-C6-C7 -179°; C6-C7-C8-O9 0°; C7-C8-O10-C11 -179°; C8-O10-C11-C12 69° | 2.3 |
| 3 | H17-N1-C2-C3 25°; C4-C5-C6-C7 -2°; C6-C7-C8-O9 177°; C7-C8-O10-C11 177°; C8-O10-C11-C12 -74° | 2.4 |
| 4 | H17-N1-C2-C3 -159°; C4-C5-C6-C7 179°; C6-C7-C8-O9 -2°; C7-C8-O10-C11 173°; C8-O10-C11-C12 82°; hydrogen bond O14-H···O9 1.78 Å | 3.9 |
| 5 | H17-N1-C2-C3 -158°; C4-C5-C6-C7 180°; C6-C7-C8-O9 -179°; C7-C8-O10-C11 -179°; C8-O10-C11-C12 70° | 5.0 |